**Acidities of CC(=O)C=CP(C)(C)=O (calculated, gas phase, 298.15 K, from a machine-learned potential, ±0.5 kcal/mol)**

ion formed               atom  deprotonation enthalpy (kcal/mol)
[CH2-]C(=O)C=CP(C)(C)=O  C     349.8